A distorted molecule, calculated positions (Å) and forces (kJ/mol/Å, ±0.9). Atoms in the order of the SMILES, hydrogens last

**O=C[C@H](Cc1ccncc1)c1ccccc1**

Energy above the relaxed shape: 59.7 kJ/mol

{"atoms": ["O", "C", "C", "C", "C", "C", "C", "N", "C", "C", "C", "C", "C", "C", "C", "C", "H", "H", "H", "H", "H", "H", "H", "H", "H", "H", "H", "H", "H"],
 "positions": [[-2.356, -1.057, -2.847], [-1.734, -1.602, -1.96], [-1.163, -0.887, -0.746], [-1.598, 0.588, -0.69], [-1.151, 1.278, 0.545], [0.088, 1.984, 0.604], [0.441, 2.526, 1.833], [-0.283, 2.444, 2.947], [-1.474, 1.789, 2.824], [-1.919, 1.182, 1.669], [0.335, -1.073, -0.667], [1.075, -0.77, -1.871], [2.434, -0.925, -1.773], [3.068, -1.289, -0.586], [2.341, -1.581, 0.52], [0.947, -1.521, 0.502], [-1.528, -2.689, -1.97], [-1.582, -1.38, 0.159], [-2.693, 0.676, -0.835], [-1.16, 1.107, -1.586], [0.675, 2.073, -0.229], [1.303, 3.09, 1.944], [-2.05, 1.752, 3.759], [-2.887, 0.685, 1.704], [0.586, -0.479, -2.752], [3.084, -0.728, -2.673], [4.217, -1.4, -0.546], [2.794, -1.897, 1.468], [0.386, -1.681, 1.37]],
 "forces": [[30.5, -30.5, 39.4], [-8.7, 27.2, 3.5], [-55.1, -1.9, 89.5], [12.8, 52.5, -185.9], [138.4, 29.6, -85.3], [-276.3, -94.0, 220.1], [-100.3, -48.5, -32.1], [-145.2, -65.7, -21.6], [103.0, 62.7, 145.5], [-65.5, 16.5, 102.9], [-35.9, 20.5, -141.9], [1.2, -105.3, 317.2], [163.4, 56.5, -178.5], [258.9, -26.3, -59.6], [-58.0, -67.6, 184.1], [78.1, 103.1, -194.3], [-5.9, 6.2, -14.8], [3.0, 2.6, -49.1], [50.1, -21.3, 23.4], [-31.7, -44.4, 69.3], [137.3, 23.4, -184.1], [162.2, 80.1, 0.4], [14.2, -4.4, -53.3], [25.2, 2.1, -27.7], [-52.1, 35.5, -96.9], [-77.4, -21.0, 100.8], [-202.1, 29.2, -18.1], [10.8, 19.2, -53.4], [-74.9, -35.7, 101.0]]}

Bond to hydrogen, length, relaxed length, force on H away from its neighbour:
C2–H17 1.106 1.103 -7.1
C3–H18 1.112 1.096 -42.2
C4–H19 1.108 1.089 -54.3
C4–H20 1.124 1.090 -88.1
C6–H21 1.023 1.083 230.7
C7–H22 1.036 1.083 178.6
C9–H23 1.099 1.082 -52.6
C10–H24 1.089 1.082 -24.3
C12–H25 1.049 1.083 115.5
C13–H26 1.128 1.081 -128.7
C14–H27 1.155 1.081 -204.5
C15–H28 1.097 1.080 -47.2
C16–H29 1.046 1.082 129.5